## Calculated reaction thermochemistry (isolated molecules, 298.15 K, ±0.03 eV)

| reaction | type | reaction enthalpy (eV) |
| --- | --- | --- |
| CC(OB(O)O)c1nccnn1 + ClCl → CC(OB(O)O)c1ncc(Cl)nn1 + Cl | chlorination of the aromatic ring | -1.206 |